# Conformers (computed, isolated molecules, atoms numbered as in the SMILES, hydrogens last, from a machine-learned potential, ±0.004 eV)

## O=C/C=C/C(F)(F)F

| conformer | shape | energy above the lowest (eV) |
| --- | --- | --- |
| 1 | O1-C2-C3-C4 180°; C3-C4-C5-F6 -120° | 0.000 |
| 2 | O1-C2-C3-C4 0°; C3-C4-C5-F6 0° | 0.059 |

## O=C/C=C\C(F)(F)F

| conformer | shape | energy above the lowest (eV) |
| --- | --- | --- |
| 1 | O1-C2-C3-C4 179°; C3-C4-C5-F6 -59° | 0.000 |
| 2 | O1-C2-C3-C4 0°; C3-C4-C5-F6 180° | 0.159 |

## O=C/C=C\C(F)F

| conformer | shape | energy above the lowest (eV) |
| --- | --- | --- |
| 1 | O1-C2-C3-C4 -179°; C3-C4-C5-F6 -122° | 0.000 |
| 2 | O1-C2-C3-C4 -1°; C3-C4-C5-F6 -122° | 0.015 |
| 3 | O1-C2-C3-C4 34°; C3-C4-C5-F6 -83° | 0.265 |

## O=C/C=C\C1CCC1

| conformer | shape | energy above the lowest (eV) |
| --- | --- | --- |
| 1 | O1-C2-C3-C4 180°; C3-C4-C5-C6 -130° | 0.000 |
| 2 | O1-C2-C3-C4 -180°; C3-C4-C5-C6 -131° | 0.042 |
| 3 | O1-C2-C3-C4 -180°; C3-C4-C5-C6 55° | 0.136 |
| 4 | O1-C2-C3-C4 0°; C3-C4-C5-C6 54° | 0.173 |

## O=C/C=C/[C@H]1CO1

| conformer | shape | energy above the lowest (eV) |
| --- | --- | --- |
| 1 | O1-C2-C3-C4 179°; C3-C4-C5-C6 147° | 0.000 |
| 2 | O1-C2-C3-C4 -179°; C3-C4-C5-C6 -66° | 0.021 |
| 3 | O1-C2-C3-C4 3°; C3-C4-C5-C6 149° | 0.085 |

## O=C/C=C/CC(=O)O

| conformer | shape | energy above the lowest (eV) |
| --- | --- | --- |
| 1 | O1-C2-C3-C4 -180°; C3-C4-C5-C6 135°; C4-C5-C6-O7 10°; C5-C6-O8-H14 -179° | 0.000 |
| 2 | O1-C2-C3-C4 179°; C3-C4-C5-C6 -3°; C4-C5-C6-O7 -25°; C5-C6-O8-H14 177° | 0.073 |
| 3 | O1-C2-C3-C4 4°; C3-C4-C5-C6 -132°; C4-C5-C6-O7 -7°; C5-C6-O8-H14 179° | 0.107 |
| 4 | O1-C2-C3-C4 -179°; C3-C4-C5-C6 134°; C4-C5-C6-O7 9°; C5-C6-O8-H14 1° | 0.232 |